## Calculated bond lengths and angles (gas phase, atoms numbered as in the SMILES, hydrogens last)

### CC(=O)[C@](C)(N)[C@H]1CNC[C@H](P(C)C)[C@](F)(C#N)[C@@H](N)C1

bond: length (Å)
- C1-C2: 1.505
- C2=O3: 1.212
- C2-C4: 1.540
- C4-C5: 1.533
- C4-N6: 1.463
- C4-C7: 1.550
- C7-C8: 1.533
- C8-N9: 1.462
- N9-C10: 1.456
- C10-C11: 1.524
- C11-P12: 1.883
- P12-C13: 1.838
- P12-C14: 1.839
- C11-C15: 1.534
- C15-F16: 1.394
- C15-C17: 1.479
- C17#N18: 1.156
- C15-C19: 1.551
- C19-N20: 1.456
- C19-C21: 1.540
- C21-C7: 1.531
- C1-H22: 1.086
- C1-H23: 1.087
- C1-H24: 1.091
- C5-H25: 1.089
- C5-H26: 1.088
- C5-H27: 1.090
- N6-H28: 1.012
- N6-H29: 1.012
- C7-H30: 1.092
- C8-H31: 1.090
- C8-H32: 1.097
- N9-H33: 1.008
- C10-H34: 1.099
- C10-H35: 1.091
- C11-H36: 1.093
- C13-H37: 1.090
- C13-H38: 1.089
- C13-H39: 1.090
- C14-H40: 1.090
- C14-H41: 1.090
- C14-H42: 1.091
- C19-H43: 1.085
- N20-H44: 1.013
- N20-H45: 1.013
- C21-H46: 1.088
- C21-H47: 1.094

angle: value (degrees)
- C1-C2-O3: 121.5
- C1-C2-C4: 118.3
- O3-C2-C4: 120.1
- C2-C4-C5: 103.7
- C2-C4-N6: 109.5
- C2-C4-C7: 109.4
- C5-C4-N6: 107.0
- C5-C4-C7: 111.6
- N6-C4-C7: 115.1
- C4-C7-C8: 110.6
- C4-C7-C21: 111.6
- C8-C7-C21: 113.8
- C7-C8-N9: 112.0
- C8-N9-C10: 116.1

### CC(=O)[C@](C)(N)[C@H]1CNC[C@H](P(C)C)[C@@](F)(C#N)[C@H](N)C1

bond: length (Å)
- C1-C2: 1.505
- C2=O3: 1.213
- C2-C4: 1.543
- C4-C5: 1.532
- C4-N6: 1.463
- C4-C7: 1.545
- C7-C8: 1.538
- C8-N9: 1.467
- N9-C10: 1.471
- C10-C11: 1.528
- C11-P12: 1.876
- P12-C13: 1.837
- P12-C14: 1.837
- C11-C15: 1.537
- C15-F16: 1.397
- C15-C17: 1.480
- C17#N18: 1.156
- C15-C19: 1.552
- C19-N20: 1.457
- C19-C21: 1.546
- C21-C7: 1.533
- C1-H22: 1.087
- C1-H23: 1.086
- C1-H24: 1.090
- C5-H25: 1.089
- C5-H26: 1.090
- C5-H27: 1.089
- N6-H28: 1.013
- N6-H29: 1.012
- C7-H30: 1.091
- C8-H31: 1.090
- C8-H32: 1.097
- N9-H33: 1.009
- C10-H34: 1.092
- C10-H35: 1.090
- C11-H36: 1.095
- C13-H37: 1.090
- C13-H38: 1.090
- C13-H39: 1.088
- C14-H40: 1.090
- C14-H41: 1.089
- C14-H42: 1.090
- C19-H43: 1.085
- N20-H44: 1.013
- N20-H45: 1.013
- C21-H46: 1.089
- C21-H47: 1.090

angle: value (degrees)
- C1-C2-O3: 121.3
- C1-C2-C4: 117.8
- O3-C2-C4: 120.9
- C2-C4-C5: 104.4
- C2-C4-N6: 108.9
- C2-C4-C7: 108.3
- C5-C4-N6: 107.6
- C5-C4-C7: 111.0
- N6-C4-C7: 116.0
- C4-C7-C8: 112.9
- C4-C7-C21: 115.6
- C8-C7-C21: 112.0
- C7-C8-N9: 114.3
- C8-N9-C10: 114.4

### CC(=O)[C@](C)(N)[C@H]1CNC[C@@H](P(C)C)[C@@](F)(C#N)[C@H](N)C1

bond: length (Å)
- C1-C2: 1.505
- C2=O3: 1.214
- C2-C4: 1.547
- C4-C5: 1.524
- C4-N6: 1.467
- C4-C7: 1.552
- C7-C8: 1.531
- C8-N9: 1.464
- N9-C10: 1.464
- C10-C11: 1.536
- C11-P12: 1.879
- P12-C13: 1.839
- P12-C14: 1.836
- C11-C15: 1.535
- C15-F16: 1.390
- C15-C17: 1.482
- C17#N18: 1.157
- C15-C19: 1.547
- C19-N20: 1.457
- C19-C21: 1.534
- C21-C7: 1.535
- C1-H22: 1.091
- C1-H23: 1.086
- C1-H24: 1.090
- C5-H25: 1.088
- C5-H26: 1.088
- C5-H27: 1.091
- N6-H28: 1.013
- N6-H29: 1.015
- C7-H30: 1.094
- C8-H31: 1.096
- C8-H32: 1.087
- N9-H33: 1.007
- C10-H34: 1.099
- C10-H35: 1.089
- C11-H36: 1.092
- C13-H37: 1.090
- C13-H38: 1.088
- C13-H39: 1.090
- C14-H40: 1.089
- C14-H41: 1.091
- C14-H42: 1.090
- C19-H43: 1.090
- N20-H44: 1.013
- N20-H45: 1.014
- C21-H46: 1.087
- C21-H47: 1.090

angle: value (degrees)
- C1-C2-O3: 121.3
- C1-C2-C4: 120.2
- O3-C2-C4: 118.5
- C2-C4-C5: 112.1
- C2-C4-N6: 109.3
- C2-C4-C7: 106.3
- C5-C4-N6: 108.0
- C5-C4-C7: 114.4
- N6-C4-C7: 106.5
- C4-C7-C8: 111.8
- C4-C7-C21: 115.6
- C8-C7-C21: 112.0
- C7-C8-N9: 112.6
- C8-N9-C10: 117.3

### CC(=O)[C@](C)(O)c1cn[nH]c1NS(=O)(=O)C#Cc1nnsn1

bond: length (Å)
- C1-C2: 1.497
- C2=O3: 1.216
- C2-C4: 1.541
- C4-C5: 1.528
- C4-O6: 1.417
- C4-C7: 1.504
- C7:C8: 1.414
- C8:N9: 1.326
- N9:N10: 1.342
- N10:C11: 1.348
- C11-N12: 1.404
- N12-S13: 1.634
- S13=O14: 1.420
- S13=O15: 1.415
- S13-C16: 1.715
- C16#C17: 1.208
- C17-C18: 1.422
- C18:N19: 1.374
- N19:N20: 1.291
- N20:S21: 1.655
- S21:N22: 1.610
- C11:C7: 1.382
- N22:C18: 1.321
- C1-H23: 1.088
- C1-H24: 1.090
- C1-H25: 1.086
- C5-H26: 1.088
- C5-H27: 1.088
- C5-H28: 1.090
- O6-H29: 0.971
- C8-H30: 1.077
- N10-H31: 1.006
- N12-H32: 1.018

angle: value (degrees)
- C1-C2-O3: 122.2
- C1-C2-C4: 119.7
- O3-C2-C4: 118.1
- C2-C4-C5: 109.2
- C2-C4-O6: 107.3
- C2-C4-C7: 110.3
- C5-C4-O6: 109.0
- C5-C4-C7: 111.6
- O6-C4-C7: 109.3
- C4-C7-C8: 129.3
- C4-C7-C11: 127.4
- C8-C7-C11: 103.3
- C7-C8-N9: 112.3
- C8-N9-N10: 104.5